**Geometry of N#CC1=C[C@@H]1c1ccc([N+](=O)[O-])cc1, C10H6N2O2, calculated (gas phase, Å, at the energy minimum)**

Rotational constants (GHz): 1.856, 0.315, 0.294

20
N#CC1=C[C@@H]1c1ccc([N+](=O)[O-])cc1
C 0.4466 -2.0905 0.3186
C 0.9787 3.7535 0.3646
C 0.6105 2.3914 -1.8315
C 1.1360 -1.0158 -0.2246
H -2.5485 -0.5874 0.8527
O -1.0163 -4.0904 1.4062
N -1.6144 -3.0338 1.2675
H 0.9104 -3.0544 0.4547
O -2.7832 -2.8477 1.5719
C -0.8743 -1.9047 0.6919
C 0.5164 0.2228 -0.3918
H 0.1261 2.5978 -2.7674
C -0.8153 0.3762 -0.0004
H -1.3058 1.3329 -0.1159
H 2.1685 -1.1397 -0.5223
C -1.5203 -0.6867 0.5436
C 0.9563 2.7800 -0.6435
N 1.0131 4.5386 1.2169
C 1.2893 1.3477 -0.9873
H 2.3261 1.1102 -1.2040